Computed conformers (gas phase, atoms numbered as in the SMILES, hydrogens last, machine-learned potential, ±0.4 kJ/mol)

C=C[C@@H](CC(=O)O)S/C=C/C(=O)OC:

conformer,shape,energy above the lowest (kJ/mol)
1,C1-C2-C3-C4 -10°; C2-C3-C4-C5 -68°; C3-C4-C5-O6 -34°; C4-C5-O7-H21 177°; C2-C3-S8-C9 -61°,0.0
2,C1-C2-C3-C4 125°; C2-C3-C4-C5 -60°; C3-C4-C5-O6 125°; C4-C5-O7-H21 180°; C2-C3-S8-C9 63°,1.5
3,C1-C2-C3-C4 126°; C2-C3-C4-C5 -165°; C3-C4-C5-O6 31°; C4-C5-O7-H21 -178°; C2-C3-S8-C9 68°,1.7
4,C1-C2-C3-C4 -10°; C2-C3-C4-C5 -68°; C3-C4-C5-O6 -33°; C4-C5-O7-H21 177°; C2-C3-S8-C9 -61°,3.4
5,C1-C2-C3-C4 110°; C2-C3-C4-C5 -71°; C3-C4-C5-O6 -30°; C4-C5-O7-H21 177°; C2-C3-S8-C9 -64°,5.2

C=C[C@@H](CC(=O)O)S/C=C\C(=O)OC:

conformer,shape,energy above the lowest (kJ/mol)
1,C1-C2-C3-C4 124°; C2-C3-C4-C5 -164°; C3-C4-C5-O6 31°; C4-C5-O7-H21 -178°; C2-C3-S8-C9 68°,0.0
2,C1-C2-C3-C4 123°; C2-C3-C4-C5 -176°; C3-C4-C5-O6 -132°; C4-C5-O7-H21 180°; C2-C3-S8-C9 67°,2.6
3,C1-C2-C3-C4 -7°; C2-C3-C4-C5 -70°; C3-C4-C5-O6 -40°; C4-C5-O7-H21 178°; C2-C3-S8-C9 158°,3.3
4,C1-C2-C3-C4 -8°; C2-C3-C4-C5 -65°; C3-C4-C5-O6 130°; C4-C5-O7-H21 -180°; C2-C3-S8-C9 159°,4.3

c1nnnn1CO[C@@H]1C[C@@H]2CCCCC[C@@H]2CCN1:

conformer,shape,energy above the lowest (kJ/mol)
1,N4-N5-C6-O7 101°; N5-C6-O7-C8 -86°; C6-O7-C8-C9 -163°,0.0
2,N4-N5-C6-O7 -96°; N5-C6-O7-C8 65°; C6-O7-C8-C9 179°,1.5
3,N4-N5-C6-O7 120°; N5-C6-O7-C8 -91°; C6-O7-C8-C9 64°,4.1
4,N4-N5-C6-O7 -100°; N5-C6-O7-C8 71°; C6-O7-C8-C9 -93°,10.7
5,N4-N5-C6-O7 78°; N5-C6-O7-C8 62°; C6-O7-C8-C9 179°,11.4

c1nnnn1CO[C@@H]1C[C@H]2CCCCC[C@@H]2CCN1:

conformer,shape,energy above the lowest (kJ/mol)
1,N4-N5-C6-O7 -95°; N5-C6-O7-C8 66°; C6-O7-C8-C9 175°,0.0
2,N4-N5-C6-O7 103°; N5-C6-O7-C8 -88°; C6-O7-C8-C9 -166°,1.8
3,N4-N5-C6-O7 -104°; N5-C6-O7-C8 74°; C6-O7-C8-C9 -98°,4.4
4,N4-N5-C6-O7 75°; N5-C6-O7-C8 61°; C6-O7-C8-C9 180°,5.8
5,N4-N5-C6-O7 -89°; N5-C6-O7-C8 -102°; C6-O7-C8-C9 -175°,6.6

c1nnnn1CO[C@@H]1C[C@H]2CCCCC[C@H]2CCN1:

conformer,shape,energy above the lowest (kJ/mol)
1,N4-N5-C6-O7 108°; N5-C6-O7-C8 -86°; C6-O7-C8-C9 -173°,0.0
2,N4-N5-C6-O7 75°; N5-C6-O7-C8 61°; C6-O7-C8-C9 -180°,10.4
3,N4-N5-C6-O7 131°; N5-C6-O7-C8 -88°; C6-O7-C8-C9 -179°,14.0
4,N4-N5-C6-O7 73°; N5-C6-O7-C8 69°; C6-O7-C8-C9 -102°,14.7
5,N4-N5-C6-O7 -75°; N5-C6-O7-C8 -74°; C6-O7-C8-C9 -85°,16.9

CP(C)[C@@H](S)c1ccns1:

conformer,shape,energy above the lowest (kJ/mol)
1,C1-P2-C4-S5 173°; P2-C4-S5-H18 51°; P2-C4-C6-C7 -60°,0.0
2,C1-P2-C4-S5 -76°; P2-C4-S5-H18 -39°; P2-C4-C6-C7 -83°,0.7
3,C1-P2-C4-S5 -78°; P2-C4-S5-H18 -31°; P2-C4-C6-C7 87°,0.9
4,C1-P2-C4-S5 -80°; P2-C4-S5-H18 176°; P2-C4-C6-C7 86°,2.1
5,C1-P2-C4-S5 177°; P2-C4-S5-H18 -176°; P2-C4-C6-C7 107°,3.5